# Calculated proton affinities (isolated molecules, 298.15 K, ±1.9 kJ/mol)

## CN(C)C1C=C1

ion formed: atom, proton affinity (kJ/mol)
C[NH+](C)C1C=C1: N, 971

## O=CCOC=O

O=CCOC=[OH+]: O, 793
O=CC[OH+]C=O: O, 725

## CN(C)C1CCCCC(SC2CCCOCC2)C1

C[NH+](C)C1CCCCC(SC2CCCOCC2)C1: N, 1000
CN(C)C1CCCCC([SH+]C2CCCOCC2)C1: S, 889
CN(C)C1CCCCC(SC2CCC[OH+]CC2)C1: O, 845

## N#Cc1nc(O)cs1

N#Cc1[nH+]c(O)cs1: N, 834
[NH+]#Cc1nc(O)cs1: N, 783
N#Cc1nc([OH2+])cs1: O, 675

## NC1CCCC(C(=O)O)N1

NC1CCCC(C(=O)O)[NH2+]1: N, 961
[NH3+]C1CCCC(C(=O)O)N1: N, 926